Conformers, computed (isolated molecules, atoms numbered as in the SMILES, hydrogens last, ±0.4 kJ/mol):

COC(=O)c1coc(C)n1

conformer: shape | energy above the lowest (kJ/mol)
1: C1-O2-C3-O4 0°; O2-C3-C5-C6 180° | 0.00
2: C1-O2-C3-O4 0°; O2-C3-C5-C6 0° | 1.85
3: C1-O2-C3-O4 173°; O2-C3-C5-C6 173° | 31.33

C#C/C=C/[C@H](C=O)c1ccco1

1: C3-C4-C5-C6 -115°; C4-C5-C6-O7 112°; C4-C5-C8-C9 -5° | 0.00
2: C3-C4-C5-C6 130°; C4-C5-C6-O7 -1°; C4-C5-C8-C9 87° | 0.05
3: C3-C4-C5-C6 123°; C4-C5-C6-O7 95°; C4-C5-C8-C9 -113° | 0.80
4: C3-C4-C5-C6 -128°; C4-C5-C6-O7 -9°; C4-C5-C8-C9 91° | 1.14
5: C3-C4-C5-C6 -107°; C4-C5-C6-O7 116°; C4-C5-C8-C9 -128° | 1.25

O=C(CF)OC(=O)CB(O)O

1: O1-C2-C3-F4 -161°; O1-C2-O5-C6 -129°; C2-O5-C6-O7 14°; O5-C6-C8-B9 -153°; C6-C8-B9-O10 -17°; hydrogen bond O10-H···O7 1.96 Å | 0.00
2: O1-C2-C3-F4 14°; O1-C2-O5-C6 159°; C2-O5-C6-O7 -3°; O5-C6-C8-B9 60°; C6-C8-B9-O10 144° | 8.32
3: O1-C2-C3-F4 10°; O1-C2-O5-C6 164°; C2-O5-C6-O7 -1°; O5-C6-C8-B9 63°; C6-C8-B9-O10 139° | 20.83

N#Cc1ccc(/C=C/C=C/c2ccco2)cc1

1: C5-C6-C7-C8 180°; C7-C8-C9-C10 180°; C9-C10-C11-C12 180° | 0.00
2: C5-C6-C7-C8 174°; C7-C8-C9-C10 179°; C9-C10-C11-C12 0° | 5.43
3: C5-C6-C7-C8 -12°; C7-C8-C9-C10 -26°; C9-C10-C11-C12 177° | 14.20

N#Cc1ccc(/C=C\C=C\c2ccco2)cc1

1: C5-C6-C7-C8 -39°; C7-C8-C9-C10 177°; C9-C10-C11-C12 -180° | 0.00
2: C5-C6-C7-C8 143°; C7-C8-C9-C10 175°; C9-C10-C11-C12 -3° | 5.31
3: C5-C6-C7-C8 -42°; C7-C8-C9-C10 -36°; C9-C10-C11-C12 -180° | 16.43
4: C5-C6-C7-C8 -140°; C7-C8-C9-C10 38°; C9-C10-C11-C12 180° | 16.46

Fc1cccc(/C=C/CC2CC2)c1

1: C5-C6-C7-C8 168°; C7-C8-C9-C10 -122°; C8-C9-C10-C11 -152° | 0.00
2: C5-C6-C7-C8 -163°; C7-C8-C9-C10 -121°; C8-C9-C10-C11 -152° | 0.23
3: C5-C6-C7-C8 -167°; C7-C8-C9-C10 4°; C8-C9-C10-C11 -153° | 0.62
4: C5-C6-C7-C8 169°; C7-C8-C9-C10 -119°; C8-C9-C10-C11 80° | 1.43
5: C5-C6-C7-C8 -162°; C7-C8-C9-C10 -103°; C8-C9-C10-C11 -29° | 4.06